Electron affinities of radicals, calculated (gas phase, 298.15 K, machine-learned potential, ±2 kJ/mol):

| radical | anion | electron affinity (kJ/mol) |
| --- | --- | --- |
| [CH2]C(=O)NCc1ccncc1 | [CH2-]C(=O)NCc1ccncc1 | 183.2 |
| CC(=O)[N]Cc1ccncc1 | CC(=O)[N-]Cc1ccncc1 | 299.3 |
| CC[C](O)C(=O)OCC(=O)O | CC[C-](O)C(=O)OCC(=O)O | 212.7 |
| CCC([O])C(=O)OCC(=O)O | CCC([O-])C(=O)OCC(=O)O | 261.3 |
| CCC(O)C(=O)O[CH]C(=O)O | CCC(O)C(=O)O[CH-]C(=O)O | 221.8 |
| CCC(O)C(=O)OCC([O])=O | CCC(O)C(=O)OCC(=O)[O-] | 395.6 |
| [O]c1cccc(S)c1 | [O-]c1cccc(S)c1 | 241.6 |
| Oc1cccc([S])c1 | Oc1cccc([S-])c1 | 235.2 |